# Enthalpies of homolysis of O=[N+]([O-])C1C=CCC=C1 (calculated, gas phase, 298.15 K, ±2 kJ/mol)

bond: radicals formed, enthalpy of homolysis (kJ/mol)
C-H: O=[N+]([O-])C1[C]=CCC=C1 + hydrogen atom ([H]), 467
C-H: O=[N+]([O-])C1C=[C]CC=C1 + hydrogen atom ([H]), 463
C-H: O=[N+]([O-])C1C=C[CH]C=C1 + hydrogen atom ([H]), 319
C-H: O=[N+]([O-])[C]1C=CCC=C1 + hydrogen atom ([H]), 302
C-N: O=[N+][O-] + [CH]1C=CCC=C1, 154